Calculated positions (Å) and forces (eV/Å, ±0.009), one bond to hydrogen stretched or pressed. Atoms in the order of the SMILES, hydrogens last

molecule,bond,relaxed length (Å),length (Å),"force on H, away from its neighbour (eV/Å)",energy above the relaxed shape (eV)
C=CC[C@@](O)(OC)C(C)C,C10–H24,1.091,1.004,3.627,0.143
O=C(Cc1ccco1)/N=C/Oc1ccccc1,C10–H23,1.086,1.194,-2.705,0.162
C#CC/C=C/C=C\C=C/[C@@H]1CO1,C4–H16,1.084,1.194,-2.719,0.163
N/C=N\CF,N1–H7,1.003,0.922,4.886,0.180

# C=CC[C@@](O)(OC)C(C)C

26
positions, forces
C 1.265 -2.751 -1.693 0.025 0.001 -0.012
C 1.403 -1.442 -1.472 -0.003 0.011 0.003
C 0.250 -0.518 -1.233 0.024 -0.006 0.006
C 0.164 -0.105 0.240 -0.034 -0.002 -0.001
O 0.034 -1.239 1.062 0.013 -0.018 -0.006
O 1.394 0.552 0.489 0.021 0.012 0.005
C 1.596 0.984 1.823 0.023 -0.017 -0.006
C -1.039 0.790 0.564 0.023 0.015 0.090
C -2.368 0.117 0.237 -0.008 0.004 -0.001
C -0.940 2.150 -0.117 0.255 0.330 3.364
H 0.286 -3.208 -1.748 -0.021 -0.012 -0.001
H 2.123 -3.391 -1.844 -0.003 0.004 0.008
H 2.393 -1.009 -1.418 0.003 0.000 0.000
H -0.680 -1.012 -1.509 -0.012 -0.007 0.001
H 0.361 0.382 -1.835 -0.006 0.020 -0.013
H 0.658 -1.898 0.736 -0.014 0.010 0.008
H 1.343 0.199 2.534 -0.003 0.005 -0.001
H 2.652 1.223 1.909 -0.003 -0.003 0.003
H 1.014 1.879 2.051 -0.016 0.013 0.001
H -1.004 0.935 1.646 -0.005 -0.021 0.004
H -2.518 0.043 -0.840 -0.005 -0.009 -0.011
H -2.421 -0.881 0.666 0.000 0.005 -0.003
H -3.190 0.710 0.638 0.003 0.001 0.006
H -1.016 2.058 -1.114 -0.269 -0.350 -3.600
H 0.002 2.648 0.103 0.004 0.007 0.071
H -1.757 2.790 0.214 0.010 0.012 0.083

# O=C(Cc1ccco1)/N=C/Oc1ccccc1

28
positions, forces
O 2.622 2.629 -1.124 -0.015 -0.024 0.001
C 1.642 1.926 -1.139 -0.005 0.030 -0.011
C 0.711 1.832 -2.336 0.031 0.015 0.001
C 0.148 0.472 -2.512 -0.029 -0.032 -0.015
C -1.107 -0.041 -2.471 0.046 0.016 0.002
C -0.973 -1.454 -2.658 0.038 -0.024 -0.008
C 0.354 -1.690 -2.796 -0.032 -0.013 -0.003
O 1.056 -0.527 -2.713 -0.006 0.024 0.010
N 1.195 1.168 -0.042 0.154 -0.018 -0.023
C 2.062 0.445 0.526 2.330 -0.253 -0.640
O 1.803 -0.330 1.584 0.169 0.047 -0.106
C 0.483 -0.372 2.042 -0.076 0.006 0.007
C -0.500 -0.971 1.268 0.014 0.017 0.030
C -1.788 -1.055 1.780 0.032 0.010 -0.004
C -2.079 -0.550 3.044 0.009 -0.003 0.020
C -1.075 0.040 3.804 0.003 -0.003 -0.005
C 0.220 0.134 3.301 -0.024 -0.010 -0.020
H 1.265 2.167 -3.212 -0.009 -0.007 0.009
H -0.111 2.527 -2.165 -0.010 0.005 0.001
H -2.011 0.519 -2.313 -0.017 0.010 0.005
H -1.755 -2.192 -2.691 -0.009 0.003 0.000
H 0.933 -2.578 -2.966 0.000 0.001 0.000
H 3.203 0.346 0.189 -2.582 0.218 0.775
H -0.262 -1.345 0.283 0.000 -0.009 -0.018
H -2.566 -1.514 1.187 -0.018 -0.009 -0.007
H -3.083 -0.619 3.437 -0.009 -0.001 0.002
H -1.296 0.430 4.787 0.002 -0.001 -0.008
H 1.016 0.590 3.870 0.016 0.006 0.008

# C#CC/C=C/C=C\C=C/[C@@H]1CO1

24
positions, forces
C 1.357 -4.227 -0.788 0.044 -0.008 -0.056
C 0.629 -4.139 0.168 -0.043 0.029 0.048
C -0.254 -4.021 1.326 -0.057 -0.015 0.058
C -0.687 -2.616 1.639 -1.476 0.213 1.951
C -0.339 -1.523 0.948 -0.128 0.037 0.166
C -0.799 -0.198 1.313 0.007 0.034 -0.017
C -0.504 0.956 0.675 0.014 -0.022 -0.020
C 0.344 1.074 -0.495 -0.015 -0.012 0.027
C 0.620 2.212 -1.154 0.013 0.043 -0.025
C 0.112 3.553 -0.825 -0.003 -0.012 -0.004
C -0.100 4.545 -1.885 0.037 -0.031 -0.049
O 1.043 4.630 -1.040 -0.007 -0.002 0.006
H 2.000 -4.319 -1.628 -0.014 0.004 0.017
H 0.250 -4.445 2.198 0.005 -0.003 0.014
H -1.138 -4.643 1.162 0.004 0.006 0.002
H -1.403 -2.506 2.588 1.632 -0.243 -2.161
H 0.309 -1.640 0.090 0.018 -0.030 -0.017
H -1.443 -0.143 2.183 0.003 -0.015 -0.001
H -0.935 1.863 1.075 -0.008 0.015 0.008
H 0.795 0.166 -0.872 0.008 -0.012 -0.006
H 1.279 2.178 -2.014 -0.007 -0.004 0.010
H -0.471 3.665 0.079 0.004 0.005 0.004
H -0.837 5.323 -1.743 -0.017 0.015 0.008
H 0.111 4.265 -2.911 -0.013 0.009 0.036

# N/C=N\CF

10
positions, forces
N -1.345 -0.022 0.629 4.609 1.035 -0.551
C -0.584 -0.920 -0.066 0.128 0.067 0.013
N 0.600 -0.789 -0.524 -0.043 -0.015 0.010
C 1.338 0.404 -0.323 -0.025 -0.007 -0.027
F 0.567 1.589 -0.354 0.007 -0.005 -0.001
H -1.093 0.949 0.579 0.068 -0.033 0.011
H -2.242 -0.214 0.718 -4.745 -1.042 0.524
H -1.061 -1.885 -0.200 -0.011 -0.002 0.000
H 1.829 0.389 0.651 0.009 -0.001 0.015
H 2.070 0.517 -1.117 0.002 0.002 0.007